## Calculated tautomers (isolated molecules, 298.15 K, from a machine-learned potential, ±0.02 eV)

tautomer A	tautomer B	ΔH (A to B) (eV)	ΔG (A to B) (eV)
Cc1cccc(C(O)=NCF)c1	Cc1cccc(C(=O)NCF)c1	-0.500	-0.509
CC(C)(C)CNC(O)=C(N)N	CC(C)(C)CNC(=O)C(N)N	-1.159	-1.150
CC(C)(C)CN=C(O)C(N)N	CC(C)(C)CNC(=O)C(N)N	-0.585	-0.596
CC(C)(C)CNC(O)C(=N)N	CC(C)(C)CNC(=O)C(N)N	-0.539	-0.564
CSc1cnc(C(=O)O)[nH]1	CSc1c[nH]c(C(=O)O)n1	0.003	0.007
CSC1=NC(C(=O)O)N=C1	CSc1c[nH]c(C(=O)O)n1	-0.808	-0.799
CSC1=NC(=C(O)O)N=C1	CSc1c[nH]c(C(=O)O)n1	-0.833	-0.845
NCC1=CC=NC(=CC(=O)O)N1	NCc1ccnc(CC(=O)O)n1	-0.249	-0.273
NCc1ccnc(C=C(O)O)n1	NCc1ccnc(CC(=O)O)n1	-0.370	-0.390
NCC1=NC(=CC(=O)O)NC=C1	NCc1ccnc(CC(=O)O)n1	-0.202	-0.216
C#CCC(C=CO)C[Si](C)(C)C	C#CCC(CC=O)C[Si](C)(C)C	-0.376	-0.367
CSc1cc(Cc2ccccc2)[nH]n1	CSc1cc(Cc2ccccc2)n[nH]1	0.026	0.018
CSC=C(O)CC(C)C	CSCC(=O)CC(C)C	-0.335	-0.333
CSCC(O)=CC(C)C	CSCC(=O)CC(C)C	-0.407	-0.405
CC(C)(C)C1=NC(=CO)C=N1	CC(C)(C)c1nc(C=O)c[nH]1	-0.560	-0.570
CC(C)(C)C1=NC(C=O)C=N1	CC(C)(C)c1nc(C=O)c[nH]1	-0.892	-0.859
CC(C)(C)c1ncc(C=O)[nH]1	CC(C)(C)c1nc(C=O)c[nH]1	0.080	0.078
C=C(O)OC1C=CC(c2ccncc2)C=C1	CC(=O)OC1C=CC(c2ccncc2)C=C1	-1.157	-1.187
C=CC=C(O)N(C)CC(F)(F)F	C=CCC(=O)N(C)CC(F)(F)F	-0.758	-0.777
CN(C)c1cc(=N)cc[nH]1	CN(C)c1cc(N)ccn1	-0.847	-0.869